Bond lengths and angles (computed, isolated molecules, atoms numbered as in the SMILES, hydrogens last)

CN(C)[C@H]1CC[C@@H](c2ccncc2)CC1:

| bond | length (Å) |
| --- | --- |
| C1-N2 | 1.451 |
| N2-C3 | 1.453 |
| N2-C4 | 1.464 |
| C4-C5 | 1.524 |
| C5-C6 | 1.529 |
| C6-C7 | 1.531 |
| C7-C8 | 1.518 |
| C8:C9 | 1.392 |
| C9:C10 | 1.392 |
| C10:N11 | 1.333 |
| N11:C12 | 1.337 |
| C12:C13 | 1.387 |
| C7-C14 | 1.535 |
| C14-C15 | 1.525 |
| C15-C4 | 1.532 |
| C13:C8 | 1.397 |

| angle | value (degrees) |
| --- | --- |
| C1-N2-C3 | 109.8 |
| C1-N2-C4 | 112.3 |
| C3-N2-C4 | 114.4 |
| N2-C4-C5 | 111.0 |
| N2-C4-C15 | 115.8 |
| C5-C4-C15 | 109.8 |
| C4-C5-C6 | 111.4 |
| C5-C6-C7 | 113.3 |
| C6-C7-C8 | 114.6 |
| C6-C7-C14 | 108.8 |
| C8-C7-C14 | 112.0 |
| C7-C8-C9 | 123.8 |
| C7-C8-C13 | 120.2 |
| C9-C8-C13 | 116.0 |

C=CO[C@@H](/C=C/C1CC1)CF:

| bond | length (Å) |
| --- | --- |
| C1=C2 | 1.333 |
| C2-O3 | 1.357 |
| O3-C4 | 1.418 |
| C4-C5 | 1.503 |
| C5=C6 | 1.332 |
| C6-C7 | 1.479 |
| C7-C8 | 1.509 |
| C8-C9 | 1.504 |
| C4-C10 | 1.511 |
| C10-F11 | 1.382 |
| C9-C7 | 1.499 |

| angle | value (degrees) |
| --- | --- |
| C1-C2-O3 | 128.2 |
| C2-O3-C4 | 117.2 |
| O3-C4-C5 | 113.3 |
| O3-C4-C10 | 106.3 |
| C5-C4-C10 | 109.6 |
| C4-C5-C6 | 124.1 |
| C5-C6-C7 | 125.3 |
| C6-C7-C8 | 119.1 |
| C6-C7-C9 | 121.8 |
| C8-C7-C9 | 60.0 |
| C7-C8-C9 | 59.7 |
| C8-C9-C7 | 60.4 |
| C4-C10-F11 | 110.4 |

C=CO[C@@H](/C=C\C1CC1)CF:

| bond | length (Å) |
| --- | --- |
| C1=C2 | 1.334 |
| C2-O3 | 1.356 |
| O3-C4 | 1.423 |
| C4-C5 | 1.500 |
| C5=C6 | 1.336 |
| C6-C7 | 1.471 |
| C7-C8 | 1.511 |
| C8-C9 | 1.495 |
| C4-C10 | 1.510 |
| C10-F11 | 1.382 |
| C9-C7 | 1.512 |

| angle | value (degrees) |
| --- | --- |
| C1-C2-O3 | 128.3 |
| C2-O3-C4 | 116.8 |
| O3-C4-C5 | 111.0 |
| O3-C4-C10 | 106.2 |
| C5-C4-C10 | 110.2 |
| C4-C5-C6 | 125.8 |
| C5-C6-C7 | 126.9 |
| C6-C7-C8 | 118.3 |
| C6-C7-C9 | 118.0 |
| C8-C7-C9 | 59.3 |
| C7-C8-C9 | 60.4 |
| C8-C9-C7 | 60.3 |
| C4-C10-F11 | 110.3 |

NCCC(=S)Cl:

| bond | length (Å) |
| --- | --- |
| N1-C2 | 1.449 |
| C2-C3 | 1.544 |
| C3-C4 | 1.494 |
| C4=S5 | 1.608 |
| C4-Cl6 | 1.749 |

| angle | value (degrees) |
| --- | --- |
| N1-C2-C3 | 116.1 |
| C2-C3-C4 | 111.7 |
| C3-C4-S5 | 126.4 |
| C3-C4-Cl6 | 112.1 |
| S5-C4-Cl6 | 121.5 |

CN(C)CS(=O)(=O)NC[N+](=O)[O-]:

| bond | length (Å) |
| --- | --- |
| C1-N2 | 1.459 |
| N2-C3 | 1.458 |
| N2-C4 | 1.441 |
| C4-S5 | 1.789 |
| S5=O6 | 1.424 |
| S5=O7 | 1.426 |
| S5-N8 | 1.642 |
| N8-C9 | 1.415 |
| C9-N10 | 1.518 |
| N10=O11 | 1.215 |
| N10-O12 | 1.220 |

| angle | value (degrees) |
| --- | --- |
| C1-N2-C3 | 110.2 |
| C1-N2-C4 | 112.4 |
| C3-N2-C4 | 111.2 |
| N2-C4-S5 | 111.4 |
| C4-S5-O6 | 107.2 |
| C4-S5-O7 | 108.4 |
| C4-S5-N8 | 106.4 |
| O6-S5-O7 | 122.2 |
| O6-S5-N8 | 105.5 |
| O7-S5-N8 | 106.1 |
| S5-N8-C9 | 121.7 |
| N8-C9-N10 | 112.9 |
| C9-N10-O11 | 116.4 |
| C9-N10-O12 | 117.5 |

Cc1cccc2ccncc12:

| bond | length (Å) |
| --- | --- |
| C1-C2 | 1.502 |
| C2:C3 | 1.374 |
| C3:C4 | 1.414 |
| C4:C5 | 1.368 |
| C5:C6 | 1.416 |
| C6:C7 | 1.413 |
| C7:C8 | 1.369 |
| C8:N9 | 1.359 |
| N9:C10 | 1.315 |
| C10:C11 | 1.419 |
| C11:C2 | 1.426 |
| C11:C6 | 1.415 |

| angle | value (degrees) |
| --- | --- |
| C1-C2-C3 | 120.8 |
| C1-C2-C11 | 120.9 |
| C3-C2-C11 | 118.3 |
| C2-C3-C4 | 121.6 |
| C3-C4-C5 | 120.7 |
| C4-C5-C6 | 119.6 |
| C5-C6-C7 | 122.8 |
| C5-C6-C11 | 119.6 |
| C7-C6-C11 | 117.6 |
| C6-C7-C8 | 119.5 |
| C7-C8-N9 | 123.7 |
| C8-N9-C10 | 117.2 |
| N9-C10-C11 | 124.7 |
| C10-C11-C2 | 122.5 |